Effects of one substituent (calculated, isolated molecules, 298.15 K, ±2 kJ/mol):

Bond dissociation enthalpy

substituent      molecule                    product                             bond dissociation enthalpy (kJ/mol)
dimethylamino    CN(C)c1coc(Cc2ccccc2)n1     CN(C)c1[c]oc(Cc2ccccc2)n1 + [H]     473
amino            Nc1coc(Cc2ccccc2)n1         Nc1[c]oc(Cc2ccccc2)n1 + [H]         486
tert-butyl       CC(C)(C)c1coc(Cc2ccccc2)n1  CC(C)(C)c1[c]oc(Cc2ccccc2)n1 + [H]  506
ethyl            CCc1coc(Cc2ccccc2)n1        CCc1[c]oc(Cc2ccccc2)n1 + [H]        507
methyl           Cc1coc(Cc2ccccc2)n1         Cc1[c]oc(Cc2ccccc2)n1 + [H]         507
hydroxymethyl    OCc1coc(Cc2ccccc2)n1        OCc1[c]oc(Cc2ccccc2)n1 + [H]        509
methoxy          COc1coc(Cc2ccccc2)n1        COc1[c]oc(Cc2ccccc2)n1 + [H]        510
formyl           O=Cc1coc(Cc2ccccc2)n1       O=Cc1[c]oc(Cc2ccccc2)n1 + [H]       511
methoxycarbonyl  COC(=O)c1coc(Cc2ccccc2)n1   COC(=O)c1[c]oc(Cc2ccccc2)n1 + [H]   511
hydroxy          Oc1coc(Cc2ccccc2)n1         Oc1[c]oc(Cc2ccccc2)n1 + [H]         512
trifluoromethyl  FC(F)(F)c1coc(Cc2ccccc2)n1  FC(F)(F)c1[c]oc(Cc2ccccc2)n1 + [H]  513
acetamido        CC(=O)Nc1coc(Cc2ccccc2)n1   CC(=O)Nc1[c]oc(Cc2ccccc2)n1 + [H]   517

substituent      molecule                         product                               bond dissociation enthalpy (kJ/mol)
methoxycarbonyl  COC(=O)C(N)(C#N)CS(C)(=O)=O      COC(=O)[C](N)CS(C)(=O)=O + [C]#N      376
vinyl            C=CC(N)(C#N)CS(C)(=O)=O          C=C[C](N)CS(C)(=O)=O + [C]#N          382
4-aminophenyl    CS(=O)(=O)CC(N)(C#N)c1ccc(N)cc1  CS(=O)(=O)C[C](N)c1ccc(N)cc1 + [C]#N  405
carboxymethyl    CS(=O)(=O)CC(N)(C#N)CC(=O)O      CS(=O)(=O)C[C](N)CC(=O)O + [C]#N      434
H                CS(=O)(=O)CC(N)C#N               CS(=O)(=O)C[CH]N + [C]#N              444
methoxymethyl    COCC(N)(C#N)CS(C)(=O)=O          COC[C](N)CS(C)(=O)=O + [C]#N          446

Proton affinity

substituent      molecule                   product                        proton affinity (kJ/mol)
fluoro           CC(=O)Oc1cccc(F)n1         CC(=O)Oc1cccc(F)[nH+]1         899
trifluoromethyl  CC(=O)Oc1cccc(C(F)(F)F)n1  CC(=O)Oc1cccc(C(F)(F)F)[nH+]1  901
chloro           CC(=O)Oc1cccc(Cl)n1        CC(=O)Oc1cccc(Cl)[nH+]1        916
hydroxy          CC(=O)Oc1cccc(O)n1         CC(=O)Oc1cccc(O)[nH+]1         923
carboxy          CC(=O)Oc1cccc(C(=O)O)n1    CC(=O)Oc1cccc(C(=O)O)[nH+]1    925
carbamoyl        CC(=O)Oc1cccc(C(N)=O)n1    CC(=O)Oc1cccc(C(N)=O)[nH+]1    927
acetyl           CC(=O)Oc1cccc(C(C)=O)n1    CC(=O)Oc1cccc(C(C)=O)[nH+]1    938
methoxycarbonyl  COC(=O)c1cccc(OC(C)=O)n1   COC(=O)c1cccc(OC(C)=O)[nH+]1   950
vinyl            C=Cc1cccc(OC(C)=O)n1       C=Cc1cccc(OC(C)=O)[nH+]1       952
hydroxymethyl    CC(=O)Oc1cccc(CO)n1        CC(=O)Oc1cccc(CO)[nH+]1        956
isopropyl        CC(=O)Oc1cccc(C(C)C)n1     CC(=O)Oc1cccc(C(C)C)[nH+]1     961
dimethylamino    CC(=O)Oc1cccc(N(C)C)n1     CC(=O)Oc1cccc(N(C)C)[nH+]1     978